Acidities, calculated (isolated molecules, 298.15 K, from a machine-learned potential, ±2 kJ/mol)

CC(=O)C1CCC(=O)C(C#N)C1:

ion formed	atom	deprotonation enthalpy (kJ/mol)
CC(=O)C1CCC(=O)[C-](C#N)C1	C	1407.7
[CH2-]C(=O)C1CCC(=O)C(C#N)C1	C	1456.9
CC(=O)[C-]1CCC(=O)C(C#N)C1	C	1464.7
CC(=O)C1C[CH-]C(=O)C(C#N)C1	C	1467.9

CNc1cncc2cccnc12:

ion formed	atom	deprotonation enthalpy (kJ/mol)
C[N-]c1cncc2cccnc12	N	1513.2

C=C(C)c1cccnc1S(C)(=O)=O:

ion formed	atom	deprotonation enthalpy (kJ/mol)
C=C(C)c1cccnc1S([CH2-])(=O)=O	C	1525.0